Effects of one substituent (calculated, gas phase, 298.15 K, ±0.5 kcal/mol)

Bond dissociation enthalpy:

| substituent | molecule | product | bond dissociation enthalpy (kcal/mol) |
| --- | --- | --- | --- |
| bromo | O=CN1CCOC(Br)C1 | O=CN1[CH]C(Br)OCC1 + [H] | 90.4 |
| methylsulfonyl | CS(=O)(=O)C1CN(C=O)CCO1 | CS(=O)(=O)C1[CH]N(C=O)CCO1 + [H] | 90.9 |
| chloro | O=CN1CCOC(Cl)C1 | O=CN1[CH]C(Cl)OCC1 + [H] | 91.9 |
| nitro | O=CN1CCOC([N+](=O)[O-])C1 | O=CN1[CH]C([N+](=O)[O-])OCC1 + [H] | 92.2 |
| mercapto | O=CN1CCOC(S)C1 | O=CN1[CH]C(S)OCC1 + [H] | 92.9 |
| dimethylamino | CN(C)C1CN(C=O)CCO1 | CN(C)C1[CH]N(C=O)CCO1 + [H] | 93.0 |
| fluoro | O=CN1CCOC(F)C1 | O=CN1[CH]C(F)OCC1 + [H] | 93.3 |
| tert-butyl | CC(C)(C)C1CN(C=O)CCO1 | CC(C)(C)C1[CH]N(C=O)CCO1 + [H] | 93.7 |
| acetoxy | CC(=O)OC1CN(C=O)CCO1 | CC(=O)OC1[CH]N(C=O)CCO1 + [H] | 93.8 |
| hydroxymethyl | O=CN1CCOC(CO)C1 | O=CN1[CH]C(CO)OCC1 + [H] | 94.1 |
| amino | NC1CN(C=O)CCO1 | NC1[CH]N(C=O)CCO1 + [H] | 94.2 |
| ethyl | CCC1CN(C=O)CCO1 | CCC1[CH]N(C=O)CCO1 + [H] | 94.3 |
| aminomethyl | NCC1CN(C=O)CCO1 | NCC1[CH]N(C=O)CCO1 + [H] | 94.4 |
| formyl | O=CC1CN(C=O)CCO1 | O=CC1[CH]N(C=O)CCO1 + [H] | 94.4 |
| cyclopropyl | O=CN1CCOC(C2CC2)C1 | O=CN1[CH]C(C2CC2)OCC1 + [H] | 94.4 |
| benzyl | O=CN1CCOC(Cc2ccccc2)C1 | O=CN1[CH]C(Cc2ccccc2)OCC1 + [H] | 94.4 |
| hydroxy | O=CN1CCOC(O)C1 | O=CN1[CH]C(O)OCC1 + [H] | 94.4 |
| isopropyl | CC(C)C1CN(C=O)CCO1 | CC(C)C1[CH]N(C=O)CCO1 + [H] | 94.4 |
| H | O=CN1CCOCC1 | O=CN1[CH]COCC1 + [H] | 94.5 |
| methoxy | COC1CN(C=O)CCO1 | COC1[CH]N(C=O)CCO1 + [H] | 94.5 |
| trifluoromethyl | O=CN1CCOC(C(F)(F)F)C1 | O=CN1[CH]C(C(F)(F)F)OCC1 + [H] | 94.6 |
| vinyl | C=CC1CN(C=O)CCO1 | C=CC1[CH]N(C=O)CCO1 + [H] | 94.6 |
| methyl | CC1CN(C=O)CCO1 | CC1[CH]N(C=O)CCO1 + [H] | 94.7 |
| cyano | N#CC1CN(C=O)CCO1 | N#CC1[CH]N(C=O)CCO1 + [H] | 94.7 |
| methylthio | CSC1CN(C=O)CCO1 | CSC1[CH]N(C=O)CCO1 + [H] | 95.0 |
| ethynyl | C#CC1CN(C=O)CCO1 | C#CC1[CH]N(C=O)CCO1 + [H] | 95.1 |
| carboxy | O=CN1CCOC(C(=O)O)C1 | O=CN1[CH]C(C(=O)O)OCC1 + [H] | 95.2 |
| phenyl | O=CN1CCOC(c2ccccc2)C1 | O=CN1[CH]C(c2ccccc2)OCC1 + [H] | 95.4 |
| methoxycarbonyl | COC(=O)C1CN(C=O)CCO1 | COC(=O)C1[CH]N(C=O)CCO1 + [H] | 95.4 |
| acetamido | CC(=O)NC1CN(C=O)CCO1 | CC(=O)NC1[CH]N(C=O)CCO1 + [H] | 95.9 |
| carbamoyl | NC(=O)C1CN(C=O)CCO1 | NC(=O)C1[CH]N(C=O)CCO1 + [H] | 96.1 |
| acetyl | CC(=O)C1CN(C=O)CCO1 | CC(=O)C1[CH]N(C=O)CCO1 + [H] | 96.3 |

| substituent | molecule | product | bond dissociation enthalpy (kcal/mol) |
| --- | --- | --- | --- |
| silyl | CC#CCC([SiH3])CO | CC#CCC([SiH3])C[O] + [H] | 104.9 |
| H | CC#CCCCO | CC#CCCC[O] + [H] | 105.1 |
| 4-fluorophenyl | CC#CCC(CO)c1ccc(F)cc1 | CC#CCC(C[O])c1ccc(F)cc1 + [H] | 105.1 |
| 2-thienyl | CC#CCC(CO)c1cccs1 | CC#CCC(C[O])c1cccs1 + [H] | 105.6 |
| cyanomethyl | CC#CCC(CO)CC#N | CC#CCC(C[O])CC#N + [H] | 105.8 |
| methylthio | CC#CCC(CO)SC | CC#CCC(C[O])SC + [H] | 105.8 |
| chloro | CC#CCC(Cl)CO | CC#CCC(Cl)C[O] + [H] | 106.7 |
| hydroxy | CC#CCC(O)CO | CC#CCC(O)C[O] + [H] | 106.8 |

Deprotonation enthalpy:

| substituent | molecule | product | deprotonation enthalpy (kcal/mol) |
| --- | --- | --- | --- |
| nitro | CS(=O)(=O)CC(O)C[N+](=O)[O-] | CS(=O)(=O)CC(O)[CH-][N+](=O)[O-] | 334.4 |
| formyl | CS(=O)(=O)CC(O)CC=O | CS(=O)(=O)CC(O)[CH-]C=O | 341.6 |
| acetyl | CC(=O)CC(O)CS(C)(=O)=O | CC(=O)[CH-]C(O)CS(C)(=O)=O | 345.7 |
| carboxy | CS(=O)(=O)CC(O)CC(=O)O | CS(=O)(=O)CC(O)[CH-]C(=O)O | 347.9 |
| methylsulfonyl | CS(=O)(=O)CC(O)CS(C)(=O)=O | CS(=O)(=O)[CH-]C(O)CS(C)(=O)=O | 349.7 |
| methoxycarbonyl | COC(=O)CC(O)CS(C)(=O)=O | COC(=O)[CH-]C(O)CS(C)(=O)=O | 351.2 |
| cyano | CS(=O)(=O)CC(O)CC#N | CS(=O)(=O)CC(O)[CH-]C#N | 353.1 |
| carbamoyl | CS(=O)(=O)CC(O)CC(N)=O | CS(=O)(=O)CC(O)[CH-]C(N)=O | 354.7 |